Calculated geometry and vibrations (isolated molecules, Å, at the energy minimum)

C=C[C@@H]1CCCCS[C@H](/C(F)=C/C2CCCCC2)[C@@H]1C, C18H29FS:

Harmonic vibrations (cm^-1): 12, 29, 44, 53, 70, 92, 110, 130, 153, 170, 180, 193, 225, 229, 233, 241, 242, 265, 291, 322, 338, 345, 380, 388, 417, 436, 444, 453, 472, 506, 561, 599, 632, 657, 685, 722, 764, 777, 799, 815, 825, 836, 850, 858, 872, 882, 909, 914, 930, 935, 941, 959, 992, 999, 1005, 1022, 1035, 1050, 1052, 1068, 1085, 1091, 1104, 1120, 1125, 1134, 1137, 1160, 1180, 1200, 1208, 1211, 1246, 1259, 1267, 1277, 1290, 1293, 1298, 1308, 1314, 1322, 1329, 1335, 1338, 1352, 1358, 1369, 1374, 1380, 1384, 1387, 1389, 1399, 1401, 1407, 1414, 1417, 1464, 1469, 1484, 1486, 1490, 1492, 1492, 1496, 1499, 1500, 1504, 1510, 1684, 1740, 2996, 3008, 3010, 3015, 3016, 3020, 3020, 3023, 3032, 3033, 3044, 3045, 3052, 3056, 3062, 3070, 3074, 3075, 3075, 3078, 3081, 3107, 3114, 3116, 3123, 3134, 3167, 3192, 3228
Zero-point energy: 11.930 eV
Entropy at 298.15 K (vibrations below 60 cm^-1 counted as 60): 622.2 J/(mol K)
Rotational constants (GHz): 0.478, 0.178, 0.156

49
C=C[C@@H]1CCCCS[C@H](/C(F)=C/C2CCCCC2)[C@@H]1C C18H29FS
H -0.07 -1.71 -3.54
H -3.61 -3.65 -2.55
H -0.44 2.33 -1.09
H -0.88 0.46 -2.29
H 0.30 0.49 2.96
C 2.52 0.71 1.60
C -2.02 1.69 2.25
C 1.93 2.09 1.53
H 1.97 2.71 3.55
C -1.58 -4.02 -3.21
C -0.24 1.92 -0.10
H 2.20 1.01 -1.11
H -0.78 -2.12 -0.61
C -2.38 -1.95 -2.02
H 1.85 -0.14 1.56
H 0.65 3.42 2.64
C -0.95 -1.64 -1.58
C 0.06 -2.22 -2.58
H -1.29 2.93 3.84
H -1.76 -3.58 -4.20
H -2.58 -1.43 -2.97
H 3.09 2.51 -0.83
H -3.06 1.97 2.42
C 2.09 2.09 -0.98
H 0.05 -4.23 -1.84
H 0.56 -4.10 -3.51
H 1.69 2.50 -1.91
C -0.43 0.45 -0.29
C 3.83 0.48 1.71
C 0.24 1.46 3.47
C 1.19 2.48 2.82
C -0.75 -0.17 -1.42
H -2.47 -3.96 -1.26
H -1.73 -5.10 -3.32
H 1.07 3.51 0.24
F -0.26 -0.29 0.84
C -0.15 -3.72 -2.78
H 4.54 1.30 1.75
H -3.08 -1.56 -1.29
H 2.79 2.77 1.48
H -2.02 0.65 1.94
H -1.73 1.29 4.30
C 1.19 2.43 0.21
H 1.07 -2.01 -2.25
C -2.59 -3.45 -2.22
C -1.23 1.88 3.53
H 4.22 -0.52 1.78
S -1.58 2.74 0.84
H 0.57 1.28 4.49

C#CC[C@@](N)(C#N)CCCO, C8H12N2O:

Harmonic vibrations (cm^-1): 49, 70, 94, 112, 152, 181, 206, 245, 298, 328, 336, 364, 400, 417, 469, 472, 574, 635, 655, 674, 718, 730, 814, 876, 908, 919, 946, 977, 1017, 1074, 1084, 1106, 1138, 1162, 1212, 1257, 1274, 1297, 1345, 1377, 1392, 1403, 1412, 1471, 1476, 1484, 1495, 1514, 1657, 2180, 2294, 2965, 3018, 3035, 3045, 3077, 3087, 3092, 3098, 3460, 3476, 3561, 3637
Zero-point energy: 5.225 eV
Entropy at 298.15 K (vibrations below 60 cm^-1 counted as 60): 450.3 J/(mol K)
Rotational constants (GHz): 1.939, 0.660, 0.645

23
C#CC[C@@](N)(C#N)CCCO C8H12N2O
N 0.12 0.61 1.17
C 1.42 2.64 -0.48
H 0.97 0.24 1.58
H 2.32 0.74 -0.55
H 0.60 -1.05 -1.72
H -0.65 -2.87 -0.97
H 1.37 1.16 -1.97
H -1.33 -0.53 1.72
C -1.03 1.01 -0.87
C 1.38 3.78 -0.11
O -1.89 -1.32 1.72
C 0.20 0.46 -0.28
C 0.34 -1.02 -0.66
N -1.98 1.45 -1.38
H 0.07 1.59 1.41
C 1.40 1.23 -0.89
C -1.18 -2.31 1.01
C -0.86 -1.94 -0.44
H -0.25 -2.58 1.53
H -1.75 -1.51 -0.89
H -1.82 -3.19 1.01
H 1.35 4.80 0.19
H 1.21 -1.41 -0.12

O=C1NC(=O)[C@@H](S)N1, C3H4N2O2S:

Harmonic vibrations (cm^-1): 82, 136, 191, 249, 359, 396, 459, 556, 570, 636, 643, 716, 760, 776, 917, 985, 990, 1112, 1202, 1269, 1310, 1361, 1403, 1412, 1828, 1862, 2692, 3099, 3651, 3657
Zero-point energy: 2.187 eV
Entropy at 298.15 K (vibrations below 60 cm^-1 counted as 60): 359.5 J/(mol K)
Rotational constants (GHz): 2.712, 1.491, 1.059

12
O=C1NC(=O)[C@@H](S)N1 C3H4N2O2S
H 0.74 -2.15 0.53
C -0.57 0.31 -1.29
O -0.97 0.27 -2.43
N 0.73 0.40 -0.86
H 1.47 0.14 -1.50
H 1.42 1.00 1.05
H -2.36 0.30 -0.17
C 0.85 0.21 0.56
O -1.02 0.30 2.15
N -1.35 0.28 -0.14
C -0.61 0.27 1.02
S 1.66 -1.33 1.06

COCc1ccc(CN[C@@]2(NC(C)=O)CS2)nc1, C12H17N3O2S:

Harmonic vibrations (cm^-1): 18, 29, 34, 42, 57, 58, 88, 96, 118, 155, 160, 193, 217, 244, 266, 328, 334, 356, 387, 398, 416, 442, 461, 493, 544, 562, 598, 631, 652, 668, 675, 712, 728, 750, 827, 842, 854, 883, 914, 938, 952, 961, 984, 996, 1007, 1027, 1034, 1054, 1059, 1077, 1103, 1145, 1148, 1183, 1217, 1222, 1242, 1257, 1266, 1285, 1310, 1315, 1337, 1364, 1381, 1389, 1405, 1434, 1479, 1480, 1488, 1490, 1496, 1498, 1502, 1512, 1516, 1528, 1543, 1617, 1652, 1756, 2998, 3003, 3057, 3065, 3073, 3093, 3126, 3138, 3138, 3148, 3153, 3157, 3181, 3196, 3242, 3541, 3543
Zero-point energy: 7.794 eV
Entropy at 298.15 K (vibrations below 60 cm^-1 counted as 60): 590.9 J/(mol K)
Rotational constants (GHz): 0.700, 0.217, 0.211

35
COCc1ccc(CN[C@@]2(NC(C)=O)CS2)nc1 C12H17N3O2S
C 2.39 1.38 1.01
C 1.94 -0.85 3.73
N -0.25 1.28 0.12
H 3.41 1.40 1.36
H 2.89 1.25 -1.08
H 0.67 1.38 3.96
H 0.34 -3.04 -2.58
H -4.82 -0.94 -1.31
H -1.29 -3.25 -1.80
C 0.05 1.36 1.42
H -0.57 1.49 -2.38
C -0.52 -1.21 -1.76
C 0.77 1.23 -0.75
C 1.61 1.45 3.40
C 1.34 1.40 1.92
N 0.29 -0.39 -2.59
H 1.13 1.48 -2.85
C -0.39 -2.67 -1.87
H -4.65 0.14 -2.68
H -3.95 0.59 -1.11
H 2.68 -1.55 4.09
H -0.80 1.37 2.10
O 2.51 0.44 3.82
H 1.21 -0.81 -2.68
C -4.15 -0.23 -1.79
S 0.29 -2.07 -0.29
H -1.81 0.09 -0.81
H 2.09 2.40 3.67
H 1.67 -1.10 2.70
H 1.04 -0.92 4.36
O -2.91 -1.79 -3.11
C 0.39 1.02 -2.20
N -1.79 -0.66 -1.48
C 2.10 1.29 -0.34
C -2.91 -0.97 -2.21

CC(=O)N[C@@H]1CC[C@@H]2CCN[C@@H]2[C@H]1C(=O)Cc1c(S)coc1F, C16H21FN2O3S:

Harmonic vibrations (cm^-1): 8, 24, 35, 42, 57, 66, 77, 95, 117, 127, 140, 150, 170, 191, 216, 242, 266, 275, 294, 317, 323, 331, 366, 385, 423, 435, 454, 455, 480, 512, 520, 551, 573, 581, 600, 616, 635, 661, 680, 695, 733, 760, 788, 817, 839, 870, 878, 907, 918, 926, 950, 962, 968, 980, 988, 1006, 1024, 1040, 1061, 1065, 1089, 1112, 1119, 1126, 1138, 1140, 1156, 1164, 1173, 1190, 1200, 1227, 1231, 1255, 1260, 1266, 1292, 1299, 1306, 1310, 1315, 1330, 1352, 1356, 1368, 1377, 1384, 1395, 1403, 1406, 1422, 1432, 1449, 1475, 1479, 1490, 1492, 1492, 1511, 1530, 1564, 1568, 1701, 1720, 1760, 2632, 2982, 2998, 3028, 3036, 3047, 3050, 3052, 3063, 3079, 3089, 3094, 3100, 3109, 3114, 3122, 3130, 3169, 3298, 3553, 3645
Zero-point energy: 9.788 eV
Entropy at 298.15 K (vibrations below 60 cm^-1 counted as 60): 650.9 J/(mol K)
Rotational constants (GHz): 0.364, 0.199, 0.188

44
CC(=O)N[C@@H]1CC[C@@H]2CCN[C@@H]2[C@H]1C(=O)Cc1c(S)coc1F C16H21FN2O3S
H -0.39 0.24 0.22
C 1.50 2.27 -0.75
H 2.47 2.29 1.15
C -1.88 -1.93 0.56
C 0.36 -0.41 0.67
C 0.33 2.63 -1.54
H -1.65 1.46 -1.40
F 3.81 2.20 -1.48
C -1.53 -1.48 1.97
C -2.45 -0.40 2.55
H 0.47 0.38 3.62
C 1.66 0.36 0.81
H 0.13 0.32 -4.29
H -1.57 -0.41 4.51
C -1.59 0.23 3.62
C 0.13 -0.69 -2.43
H 1.76 0.02 -3.66
H -2.19 -1.08 -0.05
C 0.75 -0.39 -3.77
C -0.13 -0.83 2.06
H 0.81 -1.31 -4.36
H 1.91 -1.42 -1.79
H 0.29 3.28 -3.67
C 0.78 2.95 -2.78
C -0.68 -2.59 -0.12
H -0.41 -3.50 0.43
N -0.28 0.33 2.96
H 0.69 2.22 1.22
H -1.93 1.22 3.92
H -3.39 -0.81 2.93
H -2.72 -2.63 0.58
C 2.52 2.39 -1.62
C 1.58 1.87 0.69
H 1.41 -2.19 0.23
H 0.60 -1.55 2.46
H -2.68 0.34 1.78
H -1.55 -2.34 2.64
O 2.14 2.80 -2.85
O 2.71 -0.21 1.01
S -1.34 2.71 -1.01
N 0.95 -1.32 -1.55
C 0.55 -1.66 -0.18
H -0.95 -2.90 -1.13
O -1.03 -0.42 -2.17